Calculated isomers (gas phase, 298.15 K)

C13H17O2P (±3 kJ/mol):

isomer: relative enthalpy (kJ/mol)
- Cc1ccc(C(=O)CCC(=O)P(C)C)cc1: 0
- Cc1ccc(CC(=O)/C=C(\O)P(C)C)cc1: 8
- CP(C)C(=O)CCC(=O)Cc1ccccc1: 15
- CP(C)[C@@H]1CC[C@H](Oc2ccccc2)C1=O: 41
- CP(C)c1ccc(C(=O)[C@@H]2CCOC2)cc1: 52

C7H13NO (±0.8 kJ/mol):

- C1C[C@@H]2COC[C@@H]2CN1: 0
- C1C[C@@H]2COC[C@H]2CN1: 7

C12H12O2 (±1 kJ/mol):

- C=C(C=O)CO/C=C\c1ccccc1: 0
- C=C(C=O)CO/C=C/c1ccccc1: 0

C6H12FN3O2 (±2 kJ/mol):

- CC(=O)NCNC(=O)[C@@H](F)CN: 0
- NC[C@@]1(C=O)CCO[C@](N)(F)N1: 84

C20H31N (±4 kJ/mol):

- C[C@@H](CCc1ccccc1N)[C@@H]1CC[C@H]2CCCC[C@@H]2C1: 0
- CC(C)[C@@H]1[C@@H](C)[C@@]2(CCc3ccccc3)CC[C@H](C)N[C@@H]12: 112
- C(#C[C@@]12CCC[C@@H]1CCCCN2)[C@@]12CCCC[C@@H]1CCC2: 212

C8H9NO3S (±1 kJ/mol):

- COC(=O)C/C(=N\O)c1cccs1: 0
- COC(=O)C/C(=N/O)c1cccs1: 7